## Computed tautomers (isolated molecules, 298.15 K, from a machine-learned potential, ±0.4 kcal/mol)

| tautomer A | tautomer B | ΔH (A to B) (kcal/mol) | ΔG (A to B) (kcal/mol) | B at equilibrium (%) |
| --- | --- | --- | --- | --- |
| CC#CC=NO | CC#CCN=O | 17.3 | 16.7 | <1 |
| O=C1OC(Br)CC1O | OC1=C(O)OC(Br)C1 | 25.3 | 24.8 | <1 |
| O=C1OC(Br)CC1O | O=C1CC(Br)OC1O | 13.5 | 13.0 | <1 |
| O=C1OC(Br)CC1O | OC1=CC(Br)OC1O | 18.5 | 18.2 | <1 |